**Conformers of CC(=O)N[C@@H]1N[C@H]2SC[C@H]2S1, calculated (gas phase, atoms numbered as in the SMILES, hydrogens last, ±0.4 kJ/mol)**

| conformer | shape | relative energy (kJ/mol) |
| --- | --- | --- |
| 1 | C1-C2-N4-C5 173°; C2-N4-C5-N6 47°; hydrogen bond N6-H···O3 2.03 Å | 0.0 |
| 2 | C1-C2-N4-C5 -174°; C2-N4-C5-N6 -133° | 0.4 |
| 3 | C1-C2-N4-C5 -174°; C2-N4-C5-N6 -118° | 2.7 |
| 4 | C1-C2-N4-C5 -7°; C2-N4-C5-N6 -89° | 3.8 |
| 5 | C1-C2-N4-C5 -174°; C2-N4-C5-N6 -67° | 10.1 |